Effects of one substituent (computed, gas phase, 298.15 K, ±0.02 eV)

Bond dissociation enthalpy

substituent: molecule | product | bond dissociation enthalpy (eV)
carbamoyl: CC(C)(C)c1cccc(C(N)=O)c1 | CC(C)(C)c1[c]c(C(N)=O)ccc1 + [H] | 4.759
dimethylamino: CN(C)c1cccc(C(C)(C)C)c1 | CN(C)c1[c]c(C(C)(C)C)ccc1 + [H] | 4.751
cyclopropyl: CC(C)(C)c1cccc(C2CC2)c1 | CC(C)(C)c1[c]c(C2CC2)ccc1 + [H] | 4.797
H: CC(C)(C)c1ccccc1 | CC(C)(C)c1[c]cccc1 + [H] | 4.823
formyl: CC(C)(C)c1cccc(C=O)c1 | CC(C)(C)c1[c]c(C=O)ccc1 + [H] | 4.923
amino: CC(C)(C)c1cccc(N)c1 | CC(C)(C)c1[c]c(N)ccc1 + [H] | 4.848
phenyl: CC(C)(C)c1cccc(-c2ccccc2)c1 | CC(C)(C)c1[c]c(-c2ccccc2)ccc1 + [H] | 4.819
benzyl: CC(C)(C)c1cccc(Cc2ccccc2)c1 | CC(C)(C)c1[c]c(Cc2ccccc2)ccc1 + [H] | 4.831
nitro: CC(C)(C)c1cccc([N+](=O)[O-])c1 | CC(C)(C)c1[c]c([N+](=O)[O-])ccc1 + [H] | 4.950
ethyl: CCc1cccc(C(C)(C)C)c1 | CCc1[c]c(C(C)(C)C)ccc1 + [H] | 4.819
trifluoromethyl: CC(C)(C)c1cccc(C(F)(F)F)c1 | CC(C)(C)c1[c]c(C(F)(F)F)ccc1 + [H] | 4.881
hydroxy: CC(C)(C)c1cccc(O)c1 | CC(C)(C)c1[c]c(O)ccc1 + [H] | 4.860
chloro: CC(C)(C)c1cccc(Cl)c1 | CC(C)(C)c1[c]c(Cl)ccc1 + [H] | 4.904
allyl: C=CCc1cccc(C(C)(C)C)c1 | C=CCc1[c]c(C(C)(C)C)ccc1 + [H] | 4.827
tert-butyl: CC(C)(C)c1cccc(C(C)(C)C)c1 | CC(C)(C)c1[c]c(C(C)(C)C)ccc1 + [H] | 4.761
isopropyl: CC(C)c1cccc(C(C)(C)C)c1 | CC(C)c1[c]c(C(C)(C)C)ccc1 + [H] | 4.790

Deprotonation enthalpy

substituent: molecule | product | deprotonation enthalpy (eV)
carbamoyl: NC(=O)COC(=O)C(O)CO | NC(=O)[CH-]OC(=O)C(O)CO | 15.547
formyl: O=CCOC(=O)C(O)CO | O=C[CH-]OC(=O)C(O)CO | 14.829
methoxycarbonyl: COC(=O)COC(=O)C(O)CO | COC(=O)[CH-]OC(=O)C(O)CO | 15.367
acetyl: CC(=O)COC(=O)C(O)CO | CC(=O)[CH-]OC(=O)C(O)CO | 14.961
methylsulfonyl: CS(=O)(=O)COC(=O)C(O)CO | CS(=O)(=O)[CH-]OC(=O)C(O)CO | 15.311
cyano: N#CCOC(=O)C(O)CO | N#C[CH-]OC(=O)C(O)CO | 15.553
nitro: O=C(OC[N+](=O)[O-])C(O)CO | O=C(O[CH-][N+](=O)[O-])C(O)CO | 14.724
carboxy: O=C(O)COC(=O)C(O)CO | O=C(O)[CH-]OC(=O)C(O)CO | 15.171

substituent: molecule | product | deprotonation enthalpy (eV)
tert-butyl: COP(=O)(O)OCC(C)(C)C | COP(=O)([O-])OCC(C)(C)C | 14.257
benzyl: COP(=O)(O)OCCc1ccccc1 | COP(=O)([O-])OCCc1ccccc1 | 14.193
4-aminophenyl: COP(=O)(O)OCc1ccc(N)cc1 | COP(=O)([O-])OCc1ccc(N)cc1 | 14.266
allyl: C=CCCOP(=O)(O)OC | C=CCCOP(=O)([O-])OC | 14.307
cyano: COP(=O)(O)OCC#N | COP(=O)([O-])OCC#N | 13.796
phenoxy: COP(=O)(O)OCOc1ccccc1 | COP(=O)([O-])OCOc1ccccc1 | 13.954
cyclopropyl: COP(=O)(O)OCC1CC1 | COP(=O)([O-])OCC1CC1 | 14.283
cyclobutyl: COP(=O)(O)OCC1CCC1 | COP(=O)([O-])OCC1CCC1 | 14.270
difluoromethyl: COP(=O)(O)OCC(F)F | COP(=O)([O-])OCC(F)F | 13.954
acetamido: COP(=O)(O)OCNC(C)=O | COP(=O)([O-])OCNC(C)=O | 14.126
2-hydroxyethyl: COP(=O)(O)OCCCO | COP(=O)([O-])OCCCO | 14.070
formyl: COP(=O)(O)OCC=O | COP(=O)([O-])OCC=O | 14.101
methylthio: COP(=O)(O)OCSC | COP(=O)([O-])OCSC | 14.107
acetyl: COP(=O)(O)OCC(C)=O | COP(=O)([O-])OCC(C)=O | 14.068
dihydroxyboryl: COP(=O)(O)OCB(O)O | COP(=O)([O-])OCB(O)O | 14.169
2-oxopropyl: COP(=O)(O)OCCC(C)=O | COP(=O)([O-])OCCC(C)=O | 14.166
acetoxy: COP(=O)(O)OCOC(C)=O | COP(=O)([O-])OCOC(C)=O | 14.156
4-chlorophenyl: COP(=O)(O)OCc1ccc(Cl)cc1 | COP(=O)([O-])OCc1ccc(Cl)cc1 | 14.074
carboxy: COP(=O)(O)OCC(=O)O | COP(=O)([O-])OCC(=O)O | 13.564
4-methoxyphenyl: COc1ccc(COP(=O)(O)OC)cc1 | COc1ccc(COP(=O)([O-])OC)cc1 | 14.229
fluoromethyl: COP(=O)(O)OCCF | COP(=O)([O-])OCCF | 14.109
chloro: COP(=O)(O)OCCl | COP(=O)([O-])OCCl | 13.973
propargyl: C#CCCOP(=O)(O)OC | C#CCCOP(=O)([O-])OC | 14.117
4-methylphenyl: COP(=O)(O)OCc1ccc(C)cc1 | COP(=O)([O-])OCc1ccc(C)cc1 | 14.215
4-fluorophenyl: COP(=O)(O)OCc1ccc(F)cc1 | COP(=O)([O-])OCc1ccc(F)cc1 | 14.070
2-thienyl: COP(=O)(O)OCc1cccs1 | COP(=O)([O-])OCc1cccs1 | 14.175
dimethylphosphino: COP(=O)(O)OCP(C)C | COP(=O)([O-])OCP(C)C | 14.144
4-pyridyl: COP(=O)(O)OCc1ccncc1 | COP(=O)([O-])OCc1ccncc1 | 13.999
phenyl: COP(=O)(O)OCc1ccccc1 | COP(=O)([O-])OCc1ccccc1 | 14.209
trifluoromethyl: COP(=O)(O)OCC(F)(F)F | COP(=O)([O-])OCC(F)(F)F | 13.905
4-nitrophenyl: COP(=O)(O)OCc1ccc([N+](=O)[O-])cc1 | COP(=O)([O-])OCc1ccc([N+](=O)[O-])cc1 | 13.861
hydroxy: COP(=O)(O)OCO | COP(=O)([O-])OCO | 14.010
aminomethyl: COP(=O)(O)OCCN | COP(=O)([O-])OCCN | 14.331
methoxy: COCOP(=O)(O)OC | COCOP(=O)([O-])OC | 14.160
methoxymethyl: COCCOP(=O)(O)OC | COCCOP(=O)([O-])OC | 14.320
4-(trifluoromethyl)phenyl: COP(=O)(O)OCc1ccc(C(F)(F)F)cc1 | COP(=O)([O-])OCc1ccc(C(F)(F)F)cc1 | 13.961
dimethylamino: COP(=O)(O)OCN(C)C | COP(=O)([O-])OCN(C)C | 14.303
4-cyanophenyl: COP(=O)(O)OCc1ccc(C#N)cc1 | COP(=O)([O-])OCc1ccc(C#N)cc1 | 13.903
trifluoromethoxy: COP(=O)(O)OCOC(F)(F)F | COP(=O)([O-])OCOC(F)(F)F | 13.891
hydroxymethyl: COP(=O)(O)OCCO | COP(=O)([O-])OCCO | 14.015